Computed proton affinities (gas phase, 298.15 K, ±0.5 kcal/mol):

**Cc1csc(S)n1**

| ion formed | atom | proton affinity (kcal/mol) |
| --- | --- | --- |
| Cc1csc(S)[nH+]1 | N | 219.4 |
| Cc1csc([SH2+])n1 | S | 181.7 |

**NCC1=CCCS1(=O)=O**

| ion formed | atom | proton affinity (kcal/mol) |
| --- | --- | --- |
| [NH3+]CC1=CCCS1(=O)=O | N | 221.1 |

**CS(=O)(=O)C1CC1Br**

| ion formed | atom | proton affinity (kcal/mol) |
| --- | --- | --- |
| CS(=O)(=[OH+])C1CC1Br | O | 192.0 |

**C#CC1C=CNC=C1**

| ion formed | atom | proton affinity (kcal/mol) |
| --- | --- | --- |
| C#CC1C=C[NH2+]C=C1 | N | 205.1 |

**C=CCC1(C)OCCO1**

| ion formed | atom | proton affinity (kcal/mol) |
| --- | --- | --- |
| C=CCC1(C)OCC[OH+]1 | O | 202.0 |

**CS(=O)C=CCO**

| ion formed | atom | proton affinity (kcal/mol) |
| --- | --- | --- |
| CS(=[OH+])C=CCO | O | 218.5 |

**COC1CCSC1**

| ion formed | atom | proton affinity (kcal/mol) |
| --- | --- | --- |
| COC1CC[SH+]C1 | S | 206.7 |
| C[OH+]C1CCSC1 | O | 200.0 |